## Computed bond strengths (gas phase, 298.15 K, some bonds left out, ±3 kJ/mol)

### CN(C)C(C=O)NC(=O)c1ccccc1

bond: radicals formed, bond dissociation enthalpy (kJ/mol)
C-H: CN(C)C(C=O)NC(=O)c1cc[c]cc1 + [H] (hydrogen atom), 472.3
C-H: CN(C)C(C=O)NC(=O)c1c[c]ccc1 + [H] (hydrogen atom), 472.0
C-H: CN(C)C(C=O)NC(=O)c1[c]cccc1 + [H] (hydrogen atom), 465.3
N-H: CN(C)C(C=O)[N]C(=O)c1ccccc1 + [H] (hydrogen atom), 451.8
C-C: CN(C)C(C=O)N[C]=O + [c]1ccccc1 (phenyl radical), 426.7
C-H: [CH2]N(C)C(C=O)NC(=O)c1ccccc1 + [H] (hydrogen atom), 411.7
C-N: CN(C)C([NH])C=O + O=[C]c1ccccc1, 410.0
C-H: CN(C)C([C]=O)NC(=O)c1ccccc1 + [H] (hydrogen atom), 388.5
C-N: [CH3] (methyl radical) + C[N]C(C=O)NC(=O)c1ccccc1, 339.0
C-H: CN(C)[C](C=O)NC(=O)c1ccccc1 + [H] (hydrogen atom), 332.6
C-C: CN(C)[CH]NC(=O)c1ccccc1 + [CH]=O (formyl radical), 323.2
C-N: CN(C)[CH]C=O + [NH]C(=O)c1ccccc1, 313.2
C-N: C[N]C + O=C[CH]NC(=O)c1ccccc1, 259.6

### CN(C)C(CN)NC(=O)c1ccccc1

C-H: CN(C)C(CN)NC(=O)c1cc[c]cc1 + [H] (hydrogen atom), 471.9
C-H: CN(C)C(CN)NC(=O)c1c[c]ccc1 + [H] (hydrogen atom), 471.4
C-H: CN(C)C(CN)NC(=O)c1[c]cccc1 + [H] (hydrogen atom), 465.7
N-H: CN(C)C(CN)[N]C(=O)c1ccccc1 + [H] (hydrogen atom), 443.9
N-H: CN(C)C(C[NH])NC(=O)c1ccccc1 + [H] (hydrogen atom), 423.4
C-C: CN(C)C(CN)N[C]=O + [c]1ccccc1 (phenyl radical), 423.3
C-N: CN(C)C([NH])CN + O=[C]c1ccccc1, 410.0
C-H: [CH2]N(C)C(CN)NC(=O)c1ccccc1 + [H] (hydrogen atom), 388.6
C-H: CN(C)[C](CN)NC(=O)c1ccccc1 + [H] (hydrogen atom), 388.3
C-N: CN(C)[CH]CN + [NH]C(=O)c1ccccc1, 382.8
C-H: CN(C)C([CH]N)NC(=O)c1ccccc1 + [H] (hydrogen atom), 379.8
C-N: [CH2]C(NC(=O)c1ccccc1)N(C)C + [NH2] (amino radical), 364.7
C-N: [CH3] (methyl radical) + C[N]C(CN)NC(=O)c1ccccc1, 323.9
C-C: CN(C)[CH]NC(=O)c1ccccc1 + [CH2]N, 322.6
C-N: C[N]C + NC[CH]NC(=O)c1ccccc1, 309.9

### CN(C)C(F)NC(=O)c1ccccc1

C-H: CN(C)C(F)NC(=O)c1cc[c]cc1 + [H] (hydrogen atom), 472.5
C-H: CN(C)C(F)NC(=O)c1c[c]ccc1 + [H] (hydrogen atom), 472.5
C-F: CN(C)[CH]NC(=O)c1ccccc1 + [F] (fluorine atom), 468.9
C-H: CN(C)C(F)NC(=O)c1[c]cccc1 + [H] (hydrogen atom), 463.4
N-H: CN(C)C(F)[N]C(=O)c1ccccc1 + [H] (hydrogen atom), 450.2
C-C: CN(C)C(F)N[C]=O + [c]1ccccc1 (phenyl radical), 424.9
C-H: CN(C)[C](F)NC(=O)c1ccccc1 + [H] (hydrogen atom), 409.8
C-N: CN(C)[CH]F + [NH]C(=O)c1ccccc1, 400.0
C-N: CN(C)C([NH])F + O=[C]c1ccccc1, 399.0
C-H: [CH2]N(C)C(F)NC(=O)c1ccccc1 + [H] (hydrogen atom), 394.7
C-N: C[N]C + O=C(N[CH]F)c1ccccc1, 355.0
C-N: [CH3] (methyl radical) + C[N]C(F)NC(=O)c1ccccc1, 339.2

### CN(C)C(NC(=O)c1ccccc1)C(=O)O

C-H: CN(C)C(NC(=O)c1[c]cccc1)C(=O)O + [H] (hydrogen atom), 480.7
C-H: CN(C)C(NC(=O)c1cc[c]cc1)C(=O)O + [H] (hydrogen atom), 472.5
C-H: CN(C)C(NC(=O)c1c[c]ccc1)C(=O)O + [H] (hydrogen atom), 472.4
C-O: CN(C)C([C]=O)NC(=O)c1ccccc1 + [OH] (hydroxyl radical), 470.8
N-H: CN(C)C([N]C(=O)c1ccccc1)C(=O)O + [H] (hydrogen atom), 452.4
C-C: CN(C)C(N[C]=O)C(=O)O + [c]1ccccc1 (phenyl radical), 429.6
C-N: CN(C)C([NH])C(=O)O + O=[C]c1ccccc1, 407.2
C-H: [CH2]N(C)C(NC(=O)c1ccccc1)C(=O)O + [H] (hydrogen atom), 402.5
C-H: CN(C)[C](NC(=O)c1ccccc1)C(=O)O + [H] (hydrogen atom), 373.6
C-C: CN(C)[CH]NC(=O)c1ccccc1 + O=[C]O, 360.3
C-N: [CH3] (methyl radical) + C[N]C(NC(=O)c1ccccc1)C(=O)O, 337.2
C-N: CN(C)[CH]C(=O)O + [NH]C(=O)c1ccccc1, 334.9
C-N: C[N]C + O=C(O)[CH]NC(=O)c1ccccc1, 277.9

### CN(C)C(NC(=O)c1ccccc1)C(C)(C)C

C-H: CN(C)C(NC(=O)c1cc[c]cc1)C(C)(C)C + [H] (hydrogen atom), 472.1
C-H: CN(C)C(NC(=O)c1c[c]ccc1)C(C)(C)C + [H] (hydrogen atom), 471.6
C-H: CN(C)C(NC(=O)c1[c]cccc1)C(C)(C)C + [H] (hydrogen atom), 462.4
N-H: CN(C)C([N]C(=O)c1ccccc1)C(C)(C)C + [H] (hydrogen atom), 435.0
C-H: [CH2]C(C)(C)C(NC(=O)c1ccccc1)N(C)C + [H] (hydrogen atom), 423.3
C-C: CN(C)C(N[C]=O)C(C)(C)C + [c]1ccccc1 (phenyl radical), 422.1
C-N: CN(C)C([NH])C(C)(C)C + O=[C]c1ccccc1, 406.5
C-H: CN(C)[C](NC(=O)c1ccccc1)C(C)(C)C + [H] (hydrogen atom), 405.0
C-H: [CH2]N(C)C(NC(=O)c1ccccc1)C(C)(C)C + [H] (hydrogen atom), 382.7
C-N: CN(C)[CH]C(C)(C)C + [NH]C(=O)c1ccccc1, 377.0
C-C: C[C](C)C(NC(=O)c1ccccc1)N(C)C + [CH3] (methyl radical), 350.3
C-C: CN(C)[CH]NC(=O)c1ccccc1 + C[C](C)C (tert-butyl radical), 320.3
C-N: [CH3] (methyl radical) + C[N]C(NC(=O)c1ccccc1)C(C)(C)C, 317.1
C-N: C[N]C + CC(C)(C)[CH]NC(=O)c1ccccc1, 302.6

### CN(C)C(NC(=O)c1ccccc1)C(F)(F)F

C-F: CN(C)C(NC(=O)c1ccccc1)[C](F)F + [F] (fluorine atom), 527.5
C-H: CN(C)C(NC(=O)c1cc[c]cc1)C(F)(F)F + [H] (hydrogen atom), 472.7
C-H: CN(C)C(NC(=O)c1c[c]ccc1)C(F)(F)F + [H] (hydrogen atom), 472.5
C-H: CN(C)C(NC(=O)c1[c]cccc1)C(F)(F)F + [H] (hydrogen atom), 463.2
N-H: CN(C)C([N]C(=O)c1ccccc1)C(F)(F)F + [H] (hydrogen atom), 446.3
C-C: CN(C)C(N[C]=O)C(F)(F)F + [c]1ccccc1 (phenyl radical), 426.1
C-N: CN(C)C([NH])C(F)(F)F + O=[C]c1ccccc1, 409.3
C-H: CN(C)[C](NC(=O)c1ccccc1)C(F)(F)F + [H] (hydrogen atom), 395.8
C-H: [CH2]N(C)C(NC(=O)c1ccccc1)C(F)(F)F + [H] (hydrogen atom), 391.1
C-C: CN(C)[CH]NC(=O)c1ccccc1 + F[C](F)F, 373.8
C-N: CN(C)[CH]C(F)(F)F + [NH]C(=O)c1ccccc1, 360.3
C-N: [CH3] (methyl radical) + C[N]C(NC(=O)c1ccccc1)C(F)(F)F, 333.5
C-N: C[N]C + O=C(N[CH]C(F)(F)F)c1ccccc1, 310.2